## Effects of one substituent, calculated (gas phase, 298.15 K, machine-learned potential, ±2 kJ/mol)

### Bond dissociation enthalpy

substituent: molecule; product; bond dissociation enthalpy (kJ/mol)
- fluoro: FCNCBr; FC[N]CBr + [H]; 422.0
- carboxy: O=C(O)CNCBr; O=C(O)C[N]CBr + [H]; 425.1
- ethynyl: C#CCNCBr; C#CC[N]CBr + [H]; 419.0
- isopropyl: CC(C)CNCBr; CC(C)C[N]CBr + [H]; 415.3
- amino: NCNCBr; NC[N]CBr + [H]; 417.6
- chloro: ClCNCBr; ClC[N]CBr + [H]; 416.8
- methylsulfonyl: CS(=O)(=O)CNCBr; CS(=O)(=O)C[N]CBr + [H]; 416.4
- cyclopropyl: BrCNCC1CC1; BrC[N]CC1CC1 + [H]; 421.2

### Deprotonation enthalpy

substituent: molecule; product; deprotonation enthalpy (kJ/mol)
- hydroxymethyl: CCCNC(=O)c1cccc(CO)c1; CCC[N-]C(=O)c1cccc(CO)c1; 1463.3
- cyclopropyl: CCCNC(=O)c1cccc(C2CC2)c1; CCC[N-]C(=O)c1cccc(C2CC2)c1; 1477.6
- nitro: CCCNC(=O)c1cccc([N+](=O)[O-])c1; CCC[N-]C(=O)c1cccc([N+](=O)[O-])c1; 1438.5
- carbamoyl: CCCNC(=O)c1cccc(C(N)=O)c1; CCC[N-]C(=O)c1cccc(C(N)=O)c1; 1449.5
- methyl: CCCNC(=O)c1cccc(C)c1; CCC[N-]C(=O)c1cccc(C)c1; 1477.4
- trifluoromethyl: CCCNC(=O)c1cccc(C(F)(F)F)c1; CCC[N-]C(=O)c1cccc(C(F)(F)F)c1; 1447.1
- aminomethyl: CCCNC(=O)c1cccc(CN)c1; CCC[N-]C(=O)c1cccc(CN)c1; 1471.5
- acetoxy: CCCNC(=O)c1cccc(OC(C)=O)c1; CCC[N-]C(=O)c1cccc(OC(C)=O)c1; 1461.6

### Proton affinity

substituent: molecule; product; proton affinity (kJ/mol)
- ethyl: CCCOC(=S)CC#N; CCC[OH+]C(=S)CC#N; 728.7
- fluoro: N#CCC(=S)OCF; N#CCC(=S)[OH+]CF; 683.9
- chloro: N#CCC(=S)OCCl; N#CCC(=S)[OH+]CCl; 687.8
- vinyl: C=CCOC(=S)CC#N; C=CC[OH+]C(=S)CC#N; 727.1
- chloromethyl: N#CCC(=S)OCCCl; N#CCC(=S)[OH+]CCCl; 707.0
- tert-butyl: CC(C)(C)COC(=S)CC#N; CC(C)(C)C[OH+]C(=S)CC#N; 735.5
- H: COC(=S)CC#N; C[OH+]C(=S)CC#N; 705.2